**Geometry, calculated (gas phase, Å, at the energy minimum)**

23
C10H12O
C -1.393 1.255 0.617
H -1.787 -1.034 -1.077
C -0.472 0.417 -0.221
C 1.471 -0.105 -1.502
C 0.419 -1.217 -1.666
O 1.150 0.441 2.243
H -4.965 0.216 0.393
C 1.015 0.695 -0.264
H 2.486 -0.488 -1.399
C 1.318 -0.907 1.779
H 2.821 0.445 0.958
H 0.234 -1.458 -2.712
H 0.394 -1.410 1.522
C -2.795 0.853 0.531
C 1.757 0.227 0.968
H -1.060 1.217 1.656
H 1.446 0.544 -2.376
H 2.049 -1.486 2.328
C -3.947 0.510 0.454
H -1.301 2.301 0.310
H 0.730 -2.145 -1.177
H 1.217 1.763 -0.382
C -0.787 -0.633 -0.981
SMILES: C#CCC1=CCC[C@@H]1[C@@H]1CO1

23
C10H12O
C 0.849 -1.585 0.478
H -0.205 -1.135 -1.288
H 2.031 0.927 0.253
C -0.224 -0.818 -0.239
C -1.615 -1.026 0.389
C -1.199 1.299 0.103
C 1.278 2.766 -0.405
H 0.952 -1.361 1.537
C 1.256 3.970 -0.357
H -1.487 -1.256 1.449
H -1.315 2.372 0.156
H -2.976 0.353 -0.634
H 1.724 -3.601 0.712
H 1.246 5.031 -0.316
C -0.046 0.684 -0.167
O 2.100 -1.719 -0.204
H -2.973 0.544 1.109
C 1.307 -2.891 0.010
H -2.159 -1.854 -0.063
C -2.336 0.326 0.252
C 1.289 1.307 -0.453
H 0.865 -3.309 -0.887
H 1.635 0.975 -1.436
SMILES: C#CCC1=CCC[C@@H]1[C@H]1CO1

34
C13H14FNO4S
C 0.718 0.538 -3.357
H 1.205 -1.817 -0.832
C 1.451 -0.959 -1.453
C 0.357 -0.676 -2.475
C -0.958 -0.215 -1.864
H -1.148 1.426 0.815
H 1.615 -0.097 -0.805
F -1.482 2.186 -1.287
C -1.985 0.384 -2.856
C -0.694 -0.663 0.922
H 2.383 -1.177 -1.974
C 0.690 -1.395 2.704
C -0.616 0.648 1.345
H 1.788 0.721 -3.400
H -0.289 2.969 2.441
C 1.613 0.163 4.355
H 2.069 -0.742 4.792
C -1.037 1.259 -2.145
S -1.695 -1.041 -0.490
H 0.335 0.422 -4.371
C 0.155 0.975 2.474
C -0.053 -1.712 1.585
H 1.198 -2.175 3.256
H 0.758 2.453 3.738
C 0.813 -0.076 3.158
O -1.581 -2.447 -0.741
N 0.270 2.262 2.878
H 0.197 -1.556 -3.098
O -2.978 -0.438 -0.279
H -2.995 0.396 -2.475
O 1.796 1.248 4.880
H -1.861 0.171 -3.908
O 0.117 1.691 -2.756
H -0.152 -2.724 1.223
SMILES: C[C@@H]1CO[C@@]2(F)C[C@@]12S(=O)(=O)c1ccc(C=O)c(N)c1